Conformers (computed, isolated molecules, atoms numbered as in the SMILES, hydrogens last, machine-learned potential, ±0.1 kcal/mol)

C[Si](C)(C)[C@H]1NC[C@H](O)[C@@H]2CC[C@@]3(C(N)=O)COCC[C@]213

| conformer | shape | ΔE (kcal/mol) |
| --- | --- | --- |
| 1 | C1-Si2-C5-N6 78°; C7-C8-O9-H36 59°; C12-C13-C14-N15 141°; C13-C14-N15-H42 14°; Si2 on C5 equatorial; O9 on C8 equatorial; C11 on C10 axial; C20 on C21 axial; C13 on C21 equatorial; C12 on C13 equatorial; C14 on C13 axial; C5 on C21 equatorial; C10 on C21 axial; hydrogen bond N15-H···O18 2.01 Å | 0.00 |
| 2 | C1-Si2-C5-N6 -40°; C7-C8-O9-H36 -65°; C12-C13-C14-N15 142°; C13-C14-N15-H42 174°; Si2 on C5 equatorial; O9 on C8 equatorial; C11 on C10 axial; C20 on C21 axial; C13 on C21 equatorial; C12 on C13 equatorial; C14 on C13 axial; C5 on C21 equatorial; C10 on C21 axial; hydrogen bond N15-H···O18 2.01 Å | 0.12 |
| 3 | C1-Si2-C5-N6 -88°; C7-C8-O9-H36 -57°; C12-C13-C14-N15 159°; C13-C14-N15-H42 1°; hydrogen bond O9-H···O16 1.84 Å; hydrogen bond N15-H···O18 2.07 Å | 2.74 |
| 4 | C1-Si2-C5-N6 158°; C7-C8-O9-H36 61°; C12-C13-C14-N15 162°; C13-C14-N15-H42 -174°; hydrogen bond N15-H···O18 2.00 Å | 4.93 |
| 5 | C1-Si2-C5-N6 74°; C7-C8-O9-H36 60°; C12-C13-C14-N15 -52°; C13-C14-N15-H42 180°; hydrogen bond N15-H···O9 1.99 Å | 7.20 |

C[Si](C)(C)[C@H]1NC[C@@H](O)[C@H]2CC[C@@]3(C(N)=O)COCC[C@@]123

| conformer | shape | ΔE (kcal/mol) |
| --- | --- | --- |
| 1 | C1-Si2-C5-N6 -171°; C7-C8-O9-H36 179°; C12-C13-C14-N15 -12°; C13-C14-N15-H42 178°; Si2 on C5 equatorial; O9 on C8 axial; C11 on C10 equatorial; C20 on C21 axial; C13 on C21 equatorial; C12 on C13 axial; C14 on C13 equatorial; C5 on C21 axial; C10 on C21 equatorial | 0.00 |
| 2 | C1-Si2-C5-N6 54°; C7-C8-O9-H36 -72°; C12-C13-C14-N15 167°; C13-C14-N15-H42 8° | 4.62 |
| 3 | C1-Si2-C5-N6 55°; C7-C8-O9-H36 -177°; C12-C13-C14-N15 167°; C13-C14-N15-H42 174° | 4.83 |
| 4 | C1-Si2-C5-N6 -153°; C7-C8-O9-H36 -70°; C12-C13-C14-N15 -29°; C13-C14-N15-H42 17° | 6.12 |
| 5 | C1-Si2-C5-N6 -66°; C7-C8-O9-H36 -65°; C12-C13-C14-N15 -25°; C13-C14-N15-H42 -180° | 7.71 |

C[C@](O)(S)C#N

| conformer | shape | ΔE (kcal/mol) |
| --- | --- | --- |
| 1 | C1-C2-O3-H10 -173°; C1-C2-S4-H11 57° | 0.00 |
| 2 | C1-C2-O3-H10 -73°; C1-C2-S4-H11 -176° | 0.67 |
| 3 | C1-C2-O3-H10 180°; C1-C2-S4-H11 -85° | 0.91 |
| 4 | C1-C2-O3-H10 65°; C1-C2-S4-H11 -177° | 1.92 |
| 5 | C1-C2-O3-H10 62°; C1-C2-S4-H11 -60° | 3.53 |

N[C@H]1C(=O)N[C@@H]1Cc1ccccc1

| conformer | shape | ΔE (kcal/mol) |
| --- | --- | --- |
| 1 | H14-N1-C2-C3 79°; N5-C6-C7-C8 67°; C6-C7-C8-C9 -93° | 0.00 |
| 2 | H14-N1-C2-C3 159°; N5-C6-C7-C8 65°; C6-C7-C8-C9 -94° | 0.79 |
| 3 | H14-N1-C2-C3 169°; N5-C6-C7-C8 -170°; C6-C7-C8-C9 -76° | 0.90 |
| 4 | H14-N1-C2-C3 82°; N5-C6-C7-C8 -59°; C6-C7-C8-C9 -98° | 1.04 |
| 5 | H14-N1-C2-C3 77°; N5-C6-C7-C8 -173°; C6-C7-C8-C9 -82° | 1.30 |